Geometry and vibrations (computed, gas phase, Å, at the energy minimum)

NS(=O)(=O)c1cncc(B(O)O)c1, C5H7BN2O4S

20
NS(=O)(=O)c1cncc(B(O)O)c1
N 1.764 1.095 2.602
S 0.834 1.969 1.570
O -0.436 2.151 2.193
O 1.625 3.061 1.104
C 0.593 0.881 0.207
C 1.478 0.908 -0.868
N 1.345 0.112 -1.928
C 0.305 -0.726 -1.928
C -0.652 -0.828 -0.916
B -1.865 -1.819 -0.982
O -2.659 -1.901 0.117
O -2.168 -2.594 -2.061
C -0.487 0.013 0.187
H 2.670 1.518 2.737
H 1.278 0.903 3.465
H 2.307 1.603 -0.873
H 0.242 -1.356 -2.809
H -3.388 -2.512 -0.006
H -1.590 -2.479 -2.814
H -1.195 -0.000 1.004

Frequencies (harmonic, cm-1): 18, 27, 103, 105, 147, 177, 213, 267, 284, 340, 379, 404, 426, 448, 476, 493, 535, 541, 565, 595, 620, 679, 686, 724, 835, 907, 926, 984, 991, 998, 1025, 1043, 1090, 1127, 1136, 1193, 1220, 1252, 1340, 1387, 1410, 1418, 1461, 1481, 1590, 1606, 1634, 3139, 3198, 3208, 3542, 3659, 3861, 3901
Zero-point energy: 369.7 kJ/mol
Entropy at 298.15 K (vibrations below 60 cm^-1 counted as 60): 462.4 J/(mol K)
Rotational constants (GHz): 1.435, 0.413, 0.343

N=C(CCN)OCc1ccc(Cl)cc1, C10H13ClN2O

27
N=C(CCN)OCc1ccc(Cl)cc1
N -1.803 1.266 -0.923
C -2.010 0.295 -0.132
C -2.624 -1.037 -0.439
C -1.528 -2.093 -0.572
N -0.632 -1.746 -1.670
O -1.585 0.334 1.152
C -0.684 1.404 1.480
C 0.693 1.098 0.961
C 1.412 0.034 1.504
C 2.668 -0.302 1.016
C 3.206 0.445 -0.025
Cl 4.773 0.036 -0.639
C 2.511 1.509 -0.581
C 1.250 1.827 -0.086
H -2.180 1.041 -1.837
H -3.180 -0.970 -1.373
H -3.303 -1.314 0.366
H -1.995 -3.050 -0.805
H -1.023 -2.196 0.394
H -0.101 -0.913 -1.443
H 0.042 -2.484 -1.819
H -0.693 1.437 2.566
H -1.059 2.340 1.075
H 0.984 -0.542 2.314
H 3.229 -1.124 1.435
H 2.948 2.071 -1.393
H 0.684 2.633 -0.529

Frequencies (harmonic, cm-1): 19, 24, 42, 67, 111, 138, 174, 232, 244, 277, 307, 341, 386, 411, 419, 436, 459, 536, 619, 642, 672, 705, 740, 814, 830, 842, 851, 856, 870, 911, 932, 966, 983, 1007, 1026, 1038, 1087, 1113, 1117, 1118, 1124, 1174, 1196, 1217, 1240, 1280, 1315, 1335, 1344, 1354, 1378, 1414, 1437, 1442, 1478, 1499, 1518, 1532, 1623, 1647, 1663, 1708, 3005, 3066, 3084, 3089, 3127, 3143, 3179, 3199, 3211, 3215, 3492, 3526, 3583
Zero-point energy: 581.4 kJ/mol
Entropy at 298.15 K (vibrations below 60 cm^-1 counted as 60): 491.1 J/(mol K)
Rotational constants (GHz): 1.068, 0.341, 0.306

C[Si](C)(C)c1cccc2cc(COc3ccncc3F)ccc12, C19H20FNOSi

43
C[Si](C)(C)c1cccc2cc(COc3ccncc3F)ccc12
C -0.721 3.051 -4.106
Si -0.764 2.525 -2.314
C -2.334 3.199 -1.551
C 0.742 3.237 -1.465
C -0.739 0.642 -2.238
C -0.679 -0.066 -3.424
C -0.652 -1.478 -3.461
C -0.686 -2.195 -2.297
C -0.748 -1.527 -1.050
C -0.772 -2.257 0.164
C -0.833 -1.623 1.377
C -0.903 -2.414 2.655
O -0.203 -1.796 3.732
C 1.142 -1.788 3.676
C 1.937 -2.350 2.682
C 3.322 -2.259 2.803
N 3.955 -1.664 3.810
C 3.188 -1.120 4.762
C 1.812 -1.161 4.727
F 1.099 -0.598 5.709
C -0.865 -0.211 1.418
C -0.832 0.518 0.258
C -0.775 -0.107 -1.016
H -0.746 4.141 -4.160
H -1.579 2.675 -4.666
H 0.187 2.718 -4.609
H -2.431 2.963 -0.492
H -2.362 4.285 -1.655
H -3.209 2.792 -2.061
H 1.652 2.886 -1.954
H 0.809 2.963 -0.412
H 0.729 4.326 -1.527
H -0.649 0.466 -4.365
H -0.605 -1.986 -4.414
H -0.667 -3.277 -2.311
H -0.735 -3.341 0.116
H -1.929 -2.470 3.014
H -0.538 -3.431 2.502
H 1.504 -2.832 1.820
H 3.948 -2.692 2.035
H 3.681 -0.630 5.592
H -0.903 0.289 2.376
H -0.850 1.597 0.318

Frequencies (harmonic, cm-1): 15, 19, 34, 48, 63, 92, 111, 124, 134, 152, 170, 172, 185, 205, 209, 211, 224, 255, 262, 268, 295, 322, 356, 373, 423, 441, 455, 479, 501, 524, 540, 546, 587, 601, 629, 631, 651, 681, 682, 698, 703, 745, 750, 767, 770, 778, 782, 807, 820, 825, 844, 857, 864, 865, 870, 897, 924, 926, 938, 979, 988, 994, 1001, 1040, 1069, 1074, 1084, 1163, 1179, 1186, 1206, 1234, 1242, 1258, 1272, 1286, 1289, 1290, 1293, 1299, 1317, 1329, 1354, 1384, 1404, 1417, 1452, 1453, 1457, 1461, 1462, 1470, 1472, 1479, 1500, 1506, 1545, 1551, 1613, 1629, 1634, 1645, 1674, 3027, 3029, 3029, 3042, 3106, 3107, 3109, 3109, 3116, 3121, 3121, 3148, 3171, 3179, 3181, 3187, 3188, 3198, 3210, 3228
Zero-point energy: 899.2 kJ/mol
Entropy at 298.15 K (vibrations below 60 cm^-1 counted as 60): 648.6 J/(mol K)
Rotational constants (GHz): 0.424, 0.118, 0.109

O=C(O)/C=N/CF, C3H4FNO2

11
O=C(O)/C=N/CF
O 2.761 0.396 0.919
C 1.565 0.423 1.009
O 0.919 0.862 2.091
C 0.674 -0.041 -0.106
N -0.580 0.023 0.069
C -1.468 -0.404 -0.963
F -0.825 -0.860 -2.093
H -0.030 0.780 1.902
H 1.161 -0.406 -1.004
H -2.094 0.439 -1.249
H -2.083 -1.214 -0.576

Frequencies (harmonic, cm-1): 91, 164, 172, 272, 278, 502, 600, 677, 707, 714, 934, 972, 1042, 1092, 1111, 1253, 1296, 1333, 1402, 1430, 1502, 1710, 1841, 3078, 3134, 3163, 3672
Zero-point energy: 204.2 kJ/mol
Entropy at 298.15 K (vibrations below 60 cm^-1 counted as 60): 342.7 J/(mol K)
Rotational constants (GHz): 7.221, 1.364, 1.156

CC(C)CN[C@H]1C[C@H](C(F)(F)F)[C@H]1OC(F)(F)F, C10H15F6NO

33
CC(C)CN[C@H]1C[C@H](C(F)(F)F)[C@H]1OC(F)(F)F
C 0.366 4.011 1.073
C -0.116 2.832 0.238
C -1.635 2.726 0.270
C 0.535 1.548 0.732
N 0.251 0.425 -0.153
C 0.791 -0.819 0.343
C -0.210 -1.487 1.320
C -0.848 -2.192 0.101
C -1.339 -3.598 0.260
F -0.400 -4.400 0.787
F -2.402 -3.654 1.070
F -1.695 -4.132 -0.913
C 0.472 -1.975 -0.627
O 0.340 -1.687 -2.017
C 1.476 -1.761 -2.722
F 2.420 -0.933 -2.244
F 1.218 -1.419 -3.969
F 2.009 -2.985 -2.719
H 0.092 3.873 2.120
H 1.449 4.123 1.020
H -0.087 4.941 0.732
H 0.202 2.988 -0.798
H -2.097 3.627 -0.131
H -1.982 1.871 -0.306
H -1.979 2.605 1.300
H 1.617 1.704 0.854
H 0.138 1.309 1.724
H 0.642 0.618 -1.068
H 1.832 -0.749 0.676
H 0.273 -2.197 1.987
H -0.851 -0.815 1.882
H -1.633 -1.586 -0.342
H 1.151 -2.814 -0.479

Frequencies (harmonic, cm-1): 25, 29, 37, 44, 50, 66, 103, 118, 148, 155, 192, 213, 230, 250, 253, 283, 334, 362, 404, 413, 433, 448, 462, 488, 520, 562, 578, 618, 642, 684, 700, 750, 791, 830, 844, 887, 900, 927, 934, 955, 970, 985, 992, 1029, 1068, 1103, 1122, 1151, 1162, 1178, 1183, 1194, 1202, 1210, 1219, 1238, 1256, 1273, 1274, 1284, 1300, 1309, 1322, 1332, 1372, 1384, 1402, 1404, 1416, 1425, 1453, 1489, 1495, 1496, 1498, 1511, 1516, 1521, 2955, 3004, 3006, 3028, 3030, 3042, 3092, 3099, 3101, 3103, 3115, 3131, 3137, 3163, 3512
Zero-point energy: 675.4 kJ/mol
Entropy at 298.15 K (vibrations below 60 cm^-1 counted as 60): 583.5 J/(mol K)
Rotational constants (GHz): 0.430, 0.269, 0.188